Conformers, computed (isolated molecules, atoms numbered as in the SMILES, hydrogens last, machine-learned potential, ±0.4 kJ/mol)

C=CCC(=O)/C=C\CC

| conformer | shape | relative energy (kJ/mol) |
| --- | --- | --- |
| 1 | C1-C2-C3-C4 -117°; C2-C3-C4-O5 -105°; C3-C4-C6-C7 167°; C6-C7-C8-C9 89° | 0.00 |
| 2 | C1-C2-C3-C4 -129°; C2-C3-C4-O5 -8°; C3-C4-C6-C7 -165°; C6-C7-C8-C9 -91° | 0.01 |
| 3 | C1-C2-C3-C4 119°; C2-C3-C4-O5 112°; C3-C4-C6-C7 167°; C6-C7-C8-C9 -142° | 1.94 |

C=CCC(=O)/C=C/P(C)C

| conformer | shape | relative energy (kJ/mol) |
| --- | --- | --- |
| 1 | C1-C2-C3-C4 -6°; C2-C3-C4-O5 100°; C3-C4-C6-C7 4°; C6-C7-P8-C9 23° | 0.00 |
| 2 | C1-C2-C3-C4 -130°; C2-C3-C4-O5 -6°; C3-C4-C6-C7 179°; C6-C7-P8-C9 129° | 1.21 |
| 3 | C1-C2-C3-C4 -128°; C2-C3-C4-O5 -7°; C3-C4-C6-C7 1°; C6-C7-P8-C9 131° | 1.22 |
| 4 | C1-C2-C3-C4 -125°; C2-C3-C4-O5 -95°; C3-C4-C6-C7 -2°; C6-C7-P8-C9 129° | 1.31 |

C=CCC(=O)/C=C\P(C)C

| conformer | shape | relative energy (kJ/mol) |
| --- | --- | --- |
| 1 | C1-C2-C3-C4 -116°; C2-C3-C4-O5 -106°; C3-C4-C6-C7 171°; C6-C7-P8-C9 75° | 0.00 |
| 2 | C1-C2-C3-C4 117°; C2-C3-C4-O5 110°; C3-C4-C6-C7 174°; C6-C7-P8-C9 72° | 0.35 |
| 3 | C1-C2-C3-C4 13°; C2-C3-C4-O5 -109°; C3-C4-C6-C7 170°; C6-C7-P8-C9 75° | 3.04 |

C=CCC(=O)/C=C/[SiH3]

| conformer | shape | relative energy (kJ/mol) |
| --- | --- | --- |
| 1 | C1-C2-C3-C4 127°; C2-C3-C4-O5 6°; C3-C4-C6-C7 -2° | 0.00 |
| 2 | C1-C2-C3-C4 -114°; C2-C3-C4-O5 -108°; C3-C4-C6-C7 179° | 0.14 |
| 3 | C1-C2-C3-C4 -122°; C2-C3-C4-O5 -91°; C3-C4-C6-C7 1° | 0.69 |
| 4 | C1-C2-C3-C4 -113°; C2-C3-C4-O5 105°; C3-C4-C6-C7 -8° | 1.87 |
| 5 | C1-C2-C3-C4 10°; C2-C3-C4-O5 -100°; C3-C4-C6-C7 -4° | 3.26 |

C=CCC(=O)/C=C\[SiH3]

| conformer | shape | relative energy (kJ/mol) |
| --- | --- | --- |
| 1 | C1-C2-C3-C4 -129°; C2-C3-C4-O5 -8°; C3-C4-C6-C7 179° | 0.00 |
| 2 | C1-C2-C3-C4 -118°; C2-C3-C4-O5 -102°; C3-C4-C6-C7 -178° | 0.04 |
| 3 | C1-C2-C3-C4 16°; C2-C3-C4-O5 -108°; C3-C4-C6-C7 179° | 2.54 |

C=CCC(=O)/C=C\c1ccc(C(F)(F)F)cc1

| conformer | shape | relative energy (kJ/mol) |
| --- | --- | --- |
| 1 | C1-C2-C3-C4 -131°; C2-C3-C4-O5 -34°; C3-C4-C6-C7 -52°; C6-C7-C8-C9 144°; C10-C11-C12-F13 -93° | 0.00 |
| 2 | C1-C2-C3-C4 -115°; C2-C3-C4-O5 -82°; C3-C4-C6-C7 55°; C6-C7-C8-C9 37°; C10-C11-C12-F13 -117° | 4.44 |
| 3 | C1-C2-C3-C4 114°; C2-C3-C4-O5 79°; C3-C4-C6-C7 -53°; C6-C7-C8-C9 -38°; C10-C11-C12-F13 -151° | 4.46 |
| 4 | C1-C2-C3-C4 -118°; C2-C3-C4-O5 -107°; C3-C4-C6-C7 171°; C6-C7-C8-C9 -174°; C10-C11-C12-F13 -69° | 4.90 |
| 5 | C1-C2-C3-C4 125°; C2-C3-C4-O5 129°; C3-C4-C6-C7 -45°; C6-C7-C8-C9 137°; C10-C11-C12-F13 23° | 5.87 |